## Calculated bonds broken and formed (isolated molecules, 298.15 K, bond dissociation enthalpies in kJ/mol, ±2 kJ/mol)

C#Cc1cccc(CN)c1S + [H][H] → CN + C#Cc1ccccc1S; broken C-C in C#Cc1cccc(CN)c1S 404.4, H-H in [H][H] 435.4; formed C-H in CN 387.8, C-H in C#Cc1ccccc1S 474.6; ΔH 839.8 - 862.4 = -22.6 kJ/mol

C#Cc1cccc(N(C)C)c1N(C)C + [H][H] → C#Cc1cccc(N(C)C)c1 + CNC; broken C-N in C#Cc1cccc(N(C)C)c1N(C)C 370.6, H-H in [H][H] 435.4; formed C-H in C#Cc1cccc(N(C)C)c1 470.8, N-H in CNC 392.6; ΔH 806.0 - 863.4 = -57.4 kJ/mol

C#Cc1cccc(NC(C)=O)c1N + ClCl → NCl + C#Cc1cccc(NC(C)=O)c1Cl; broken N-C in C#Cc1cccc(NC(C)=O)c1N 454.4, Cl-Cl in ClCl 242.0; formed N-Cl in NCl 256.4, C-Cl in C#Cc1cccc(NC(C)=O)c1Cl 411.2; ΔH 696.4 - 667.6 = 28.8 kJ/mol